Bonds broken and formed (calculated, isolated molecules, 298.15 K, bond dissociation enthalpies in kJ/mol, ±2 kJ/mol)

Fc1cc(Cl)[nH]n1 + chlorine, ClCl → hydrogen chloride, Cl + Fc1n[nH]c(Cl)c1Cl; broken H-C in Fc1cc(Cl)[nH]n1 516.1, Cl-Cl in chlorine, ClCl 242.0; formed H-Cl in hydrogen chloride, Cl 431.1, C-Cl in Fc1n[nH]c(Cl)c1Cl 424.6; ΔH 758.1 - 855.7 = -97.6 kJ/mol

N#Cc1cc(C2CC2)[nH]n1 + chlorine, ClCl → hydrogen chloride, Cl + N#Cc1cc(C2(Cl)CC2)[nH]n1; broken H-C in N#Cc1cc(C2CC2)[nH]n1 412.3, Cl-Cl in chlorine, ClCl 242.0; formed H-Cl in hydrogen chloride, Cl 431.1, C-Cl in N#Cc1cc(C2(Cl)CC2)[nH]n1 340.9; ΔH 654.3 - 772.0 = -117.7 kJ/mol

N#Cc1cc(C=O)[nH]n1 + hydrogen chloride, Cl → N#Cc1cc(Cl)[nH]n1 + formaldehyde, C=O; broken C-C in N#Cc1cc(C=O)[nH]n1 442.6, Cl-H in hydrogen chloride, Cl 431.1; formed C-Cl in N#Cc1cc(Cl)[nH]n1 419.6, C-H in formaldehyde, C=O 368.5; ΔH 873.7 - 788.1 = 85.6 kJ/mol

N#Cc1cc(CN)[nH]n1 + chlorine, ClCl → N#Cc1cc(C(N)Cl)[nH]n1 + hydrogen chloride, Cl; broken C-H in N#Cc1cc(CN)[nH]n1 351.1, Cl-Cl in chlorine, ClCl 242.0; formed C-Cl in N#Cc1cc(C(N)Cl)[nH]n1 296.7, H-Cl in hydrogen chloride, Cl 431.1; ΔH 593.1 - 727.8 = -134.7 kJ/mol